# Enthalpies of homolysis, computed (gas phase, 298.15 K, from a machine-learned potential, ±2 kJ/mol)

## C=C(C)C=NN

{"bond": "N-N", "radicals_formed": "C=C(C)C=[N] + amino radical, [NH2]", "enthalpy_of_homolysis_kj_per_mol": 266}
{"bond": "N-H", "radicals_formed": "C=C(C)C=N[NH] + hydrogen atom, [H]", "enthalpy_of_homolysis_kj_per_mol": 362}
{"bond": "C-H", "radicals_formed": "[CH2]C(=C)C=NN + hydrogen atom, [H]", "enthalpy_of_homolysis_kj_per_mol": 379}
{"bond": "C-C", "radicals_formed": "C=[C]C=NN + methyl radical, [CH3]", "enthalpy_of_homolysis_kj_per_mol": 381}
{"bond": "C-H", "radicals_formed": "C=C(C)[C]=NN + hydrogen atom, [H]", "enthalpy_of_homolysis_kj_per_mol": 428}
{"bond": "C-C", "radicals_formed": "C=[C]C + [CH]=NN", "enthalpy_of_homolysis_kj_per_mol": 444}
{"bond": "C-H", "radicals_formed": "[CH]=C(C)C=NN + hydrogen atom, [H]", "enthalpy_of_homolysis_kj_per_mol": 471}

## Brc1cnncn1

{"bond": "C-Br", "radicals_formed": "bromine atom, [Br] + [c]1cnncn1", "enthalpy_of_homolysis_kj_per_mol": 313}
{"bond": "C-H", "radicals_formed": "Brc1[c]nncn1 + hydrogen atom, [H]", "enthalpy_of_homolysis_kj_per_mol": 461}
{"bond": "C-H", "radicals_formed": "Brc1cnn[c]n1 + hydrogen atom, [H]", "enthalpy_of_homolysis_kj_per_mol": 464}

## CC(=O)Oc1ccc2cc(C(N)=O)oc2c1

{"bond": "C-O", "radicals_formed": "acetyl radical, C[C]=O + NC(=O)c1cc2ccc([O])cc2o1", "enthalpy_of_homolysis_kj_per_mol": 305}
{"bond": "C-C", "radicals_formed": "methyl radical, [CH3] + NC(=O)c1cc2ccc(O[C]=O)cc2o1", "enthalpy_of_homolysis_kj_per_mol": 398}
{"bond": "C-H", "radicals_formed": "[CH2]C(=O)Oc1ccc2cc(C(N)=O)oc2c1 + hydrogen atom, [H]", "enthalpy_of_homolysis_kj_per_mol": 412}
{"bond": "C-O", "radicals_formed": "CC([O])=O + NC(=O)c1cc2cc[c]cc2o1", "enthalpy_of_homolysis_kj_per_mol": 417}
{"bond": "C-N", "radicals_formed": "CC(=O)Oc1ccc2cc([C]=O)oc2c1 + amino radical, [NH2]", "enthalpy_of_homolysis_kj_per_mol": 423}
{"bond": "C-C", "radicals_formed": "CC(=O)Oc1ccc2c[c]oc2c1 + N[C]=O", "enthalpy_of_homolysis_kj_per_mol": 459}
{"bond": "N-H", "radicals_formed": "CC(=O)Oc1ccc2cc(C([NH])=O)oc2c1 + hydrogen atom, [H]", "enthalpy_of_homolysis_kj_per_mol": 475}
{"bond": "C-H", "radicals_formed": "CC(=O)Oc1c[c]c2cc(C(N)=O)oc2c1 + hydrogen atom, [H]", "enthalpy_of_homolysis_kj_per_mol": 477}
{"bond": "C-H", "radicals_formed": "CC(=O)Oc1[c]cc2cc(C(N)=O)oc2c1 + hydrogen atom, [H]", "enthalpy_of_homolysis_kj_per_mol": 479}
{"bond": "C-H", "radicals_formed": "CC(=O)Oc1[c]c2oc(C(N)=O)cc2cc1 + hydrogen atom, [H]", "enthalpy_of_homolysis_kj_per_mol": 482}
{"bond": "C-H", "radicals_formed": "CC(=O)Oc1ccc2[c]c(C(N)=O)oc2c1 + hydrogen atom, [H]", "enthalpy_of_homolysis_kj_per_mol": 509}

## CN(C)CNC(=O)CC(N)=O

{"bond": "C-N", "radicals_formed": "C[N]C + [CH2]NC(=O)CC(N)=O", "enthalpy_of_homolysis_kj_per_mol": 316}
{"bond": "C-N", "radicals_formed": "methyl radical, [CH3] + C[N]CNC(=O)CC(N)=O", "enthalpy_of_homolysis_kj_per_mol": 333}
{"bond": "C-C", "radicals_formed": "CN(C)CN[C]=O + [CH2]C(N)=O", "enthalpy_of_homolysis_kj_per_mol": 360}
{"bond": "C-C", "radicals_formed": "[CH2]C(=O)NCN(C)C + N[C]=O", "enthalpy_of_homolysis_kj_per_mol": 360}
{"bond": "C-N", "radicals_formed": "[CH2]N(C)C + [NH]C(=O)CC(N)=O", "enthalpy_of_homolysis_kj_per_mol": 388}
{"bond": "C-H", "radicals_formed": "CN(C)[CH]NC(=O)CC(N)=O + hydrogen atom, [H]", "enthalpy_of_homolysis_kj_per_mol": 389}
{"bond": "C-H", "radicals_formed": "CN(C)CNC(=O)[CH]C(N)=O + hydrogen atom, [H]", "enthalpy_of_homolysis_kj_per_mol": 389}
{"bond": "C-H", "radicals_formed": "[CH2]N(C)CNC(=O)CC(N)=O + hydrogen atom, [H]", "enthalpy_of_homolysis_kj_per_mol": 391}
{"bond": "C-N", "radicals_formed": "CN(C)C[NH] + NC(=O)C[C]=O", "enthalpy_of_homolysis_kj_per_mol": 419}
{"bond": "C-N", "radicals_formed": "CN(C)CNC(=O)C[C]=O + amino radical, [NH2]", "enthalpy_of_homolysis_kj_per_mol": 424}
{"bond": "N-H", "radicals_formed": "CN(C)C[N]C(=O)CC(N)=O + hydrogen atom, [H]", "enthalpy_of_homolysis_kj_per_mol": 456}
{"bond": "N-H", "radicals_formed": "CN(C)CNC(=O)CC([NH])=O + hydrogen atom, [H]", "enthalpy_of_homolysis_kj_per_mol": 481}

## OCC=CCS

{"bond": "C-S", "radicals_formed": "[CH2]C=CCO + sulfanyl radical, [SH]", "enthalpy_of_homolysis_kj_per_mol": 253}
{"bond": "C-O", "radicals_formed": "hydroxyl radical, [OH] + [CH2]C=CCS", "enthalpy_of_homolysis_kj_per_mol": 330}
{"bond": "C-H", "radicals_formed": "O[CH]C=CCS + hydrogen atom, [H]", "enthalpy_of_homolysis_kj_per_mol": 336}
{"bond": "C-H", "radicals_formed": "OCC=C[CH]S + hydrogen atom, [H]", "enthalpy_of_homolysis_kj_per_mol": 349}
{"bond": "S-H", "radicals_formed": "OCC=CC[S] + hydrogen atom, [H]", "enthalpy_of_homolysis_kj_per_mol": 367}
{"bond": "C-C", "radicals_formed": "[CH]=CCO + [CH2]S", "enthalpy_of_homolysis_kj_per_mol": 399}
{"bond": "C-C", "radicals_formed": "[CH2]O + [CH]=CCS", "enthalpy_of_homolysis_kj_per_mol": 410}
{"bond": "O-H", "radicals_formed": "[O]CC=CCS + hydrogen atom, [H]", "enthalpy_of_homolysis_kj_per_mol": 442}
{"bond": "C-H", "radicals_formed": "OCC=[C]CS + hydrogen atom, [H]", "enthalpy_of_homolysis_kj_per_mol": 455}
{"bond": "C-H", "radicals_formed": "OC[C]=CCS + hydrogen atom, [H]", "enthalpy_of_homolysis_kj_per_mol": 460}

## C#CCC(C)(C)C(C)C

{"bond": "C-C", "radicals_formed": "C#C[CH2] + C[C](C)C(C)C", "enthalpy_of_homolysis_kj_per_mol": 316}
{"bond": "C-C", "radicals_formed": "C#CC[C](C)C + isopropyl radical, C[CH]C", "enthalpy_of_homolysis_kj_per_mol": 350}
{"bond": "C-C", "radicals_formed": "C#CCC(C)(C)[CH]C + methyl radical, [CH3]", "enthalpy_of_homolysis_kj_per_mol": 364}
{"bond": "C-C", "radicals_formed": "C#CC[C](C)C(C)C + methyl radical, [CH3]", "enthalpy_of_homolysis_kj_per_mol": 365}
{"bond": "C-H", "radicals_formed": "C#C[CH]C(C)(C)C(C)C + hydrogen atom, [H]", "enthalpy_of_homolysis_kj_per_mol": 374}
{"bond": "C-H", "radicals_formed": "C#CCC(C)(C)[C](C)C + hydrogen atom, [H]", "enthalpy_of_homolysis_kj_per_mol": 405}
{"bond": "C-H", "radicals_formed": "C#CCC(C)(C)C([CH2])C + hydrogen atom, [H]", "enthalpy_of_homolysis_kj_per_mol": 422}
{"bond": "C-H", "radicals_formed": "C#CCC([CH2])(C)C(C)C + hydrogen atom, [H]", "enthalpy_of_homolysis_kj_per_mol": 425}
{"bond": "C-C", "radicals_formed": "[C]#C + [CH2]C(C)(C)C(C)C", "enthalpy_of_homolysis_kj_per_mol": 527}
{"bond": "C-H", "radicals_formed": "[C]#CCC(C)(C)C(C)C + hydrogen atom, [H]", "enthalpy_of_homolysis_kj_per_mol": 557}

## OC1CCCC(O)N1

{"bond": "C-O", "radicals_formed": "hydroxyl radical, [OH] + OC1CCC[CH]N1", "enthalpy_of_homolysis_kj_per_mol": 390}
{"bond": "C-H", "radicals_formed": "O[C]1CCCC(O)N1 + hydrogen atom, [H]", "enthalpy_of_homolysis_kj_per_mol": 392}
{"bond": "N-H", "radicals_formed": "OC1CCCC(O)[N]1 + hydrogen atom, [H]", "enthalpy_of_homolysis_kj_per_mol": 401}
{"bond": "C-H", "radicals_formed": "OC1C[CH]CC(O)N1 + hydrogen atom, [H]", "enthalpy_of_homolysis_kj_per_mol": 414}
{"bond": "C-H", "radicals_formed": "OC1[CH]CCC(O)N1 + hydrogen atom, [H]", "enthalpy_of_homolysis_kj_per_mol": 416}
{"bond": "O-H", "radicals_formed": "[O]C1CCCC(O)N1 + hydrogen atom, [H]", "enthalpy_of_homolysis_kj_per_mol": 436}

## Nc1ccc2nc(C(F)(F)F)[nH]c2c1

{"bond": "N-H", "radicals_formed": "[NH]c1ccc2nc(C(F)(F)F)[nH]c2c1 + hydrogen atom, [H]", "enthalpy_of_homolysis_kj_per_mol": 375}
{"bond": "N-H", "radicals_formed": "Nc1ccc2c(c1)[N]C(C(F)(F)F)=N2 + hydrogen atom, [H]", "enthalpy_of_homolysis_kj_per_mol": 379}
{"bond": "C-N", "radicals_formed": "amino radical, [NH2] + FC(F)(F)c1nc2cc[c]cc2[nH]1", "enthalpy_of_homolysis_kj_per_mol": 436}
{"bond": "C-C", "radicals_formed": "Nc1ccc2n[c][nH]c2c1 + F[C](F)F", "enthalpy_of_homolysis_kj_per_mol": 464}
{"bond": "C-H", "radicals_formed": "Nc1[c]cc2nc(C(F)(F)F)[nH]c2c1 + hydrogen atom, [H]", "enthalpy_of_homolysis_kj_per_mol": 476}
{"bond": "C-H", "radicals_formed": "Nc1[c]c2[nH]c(C(F)(F)F)nc2cc1 + hydrogen atom, [H]", "enthalpy_of_homolysis_kj_per_mol": 480}
{"bond": "C-H", "radicals_formed": "Nc1c[c]c2nc(C(F)(F)F)[nH]c2c1 + hydrogen atom, [H]", "enthalpy_of_homolysis_kj_per_mol": 480}
{"bond": "C-F", "radicals_formed": "Nc1ccc2nc([C](F)F)[nH]c2c1 + fluorine atom, [F]", "enthalpy_of_homolysis_kj_per_mol": 496}